## Computed geometry (gas phase, Å, at the energy minimum)

48
C16H25N3O3S
C -1.22 -0.25 -3.78
H 0.41 -1.25 2.99
C 0.71 -0.57 2.19
H 0.14 -0.29 0.14
O 0.09 0.04 -4.08
H -2.32 -1.65 -5.09
C -2.43 -2.19 -2.96
H 1.65 -0.95 1.79
C 0.48 -0.14 -5.44
C -1.70 -1.65 -4.19
C 0.77 0.85 2.67
H -0.49 -2.62 0.73
N -0.23 2.79 2.75
C -1.42 -0.14 -2.27
H 1.53 0.14 -5.48
H 3.46 0.33 5.92
C -1.26 0.76 1.39
H -0.67 -2.10 -1.71
H 0.37 -1.17 -5.75
H -2.15 0.48 1.96
C -1.16 -1.79 0.96
O -1.64 1.86 -4.81
C 2.55 0.47 5.34
H 3.68 0.21 2.82
H -2.33 0.42 -2.05
O -3.33 0.54 -4.48
H -2.45 -3.28 -2.92
C 2.75 1.54 4.26
H 1.74 0.75 6.01
H -0.57 0.36 -1.82
C 3.90 1.15 3.33
H -1.59 1.25 0.48
H 4.07 1.91 2.57
C -0.38 -0.49 1.08
C -0.31 1.55 2.23
S -2.52 -1.79 -0.24
H 2.30 -0.49 4.88
H -3.45 -1.82 -2.93
H 2.99 2.48 4.74
H -0.84 3.58 2.62
N 0.87 2.93 3.52
N -2.14 0.82 -4.43
H -0.81 -2.25 -4.37
C -1.63 -1.59 -1.80
H 4.82 1.01 3.89
C 1.49 1.75 3.49
H -1.65 -2.02 1.91
H -0.09 0.52 -6.09
SMILES: CO[C@@]1([N+](=O)[O-])CC[C@H](SC[C@H]2Cc3[nH]nc(C(C)C)c3C2)C1

26
C8H15FO2
H 0.14 -2.13 0.24
H 1.88 -0.01 2.80
C 0.82 0.20 2.70
H -1.38 1.13 1.32
F -2.01 -0.43 -2.21
H -1.73 -0.44 2.06
H 0.67 1.28 2.83
H 2.15 0.24 0.34
H -0.95 1.61 -1.07
O -0.47 -0.16 -3.86
H 0.22 -0.67 -3.41
H 0.99 1.58 0.44
C -1.20 0.05 1.24
O 1.11 -0.77 -1.75
H -1.63 -0.30 0.31
C 0.30 -0.26 1.34
C -0.32 1.14 -1.82
H -1.84 1.19 -3.36
C 0.66 0.20 -1.15
H 1.58 -2.01 1.25
H -0.00 -2.29 2.00
C 0.52 -1.76 1.19
C 1.09 0.51 0.26
H 0.27 1.93 -2.29
H 0.29 -0.31 3.50
C -1.18 0.48 -2.88
SMILES: CC(C)(C)CC(=O)C[C@@H](O)F

33
C14H16N2O
C -0.46 -3.88 0.12
C -0.65 -0.71 0.91
C -1.74 -4.20 0.83
H 0.36 2.96 -3.50
H -0.24 -4.44 -0.77
H 3.75 5.13 -0.26
H -2.66 -1.40 1.15
H 2.82 3.36 1.25
C -0.26 1.56 -2.02
C -0.11 1.07 -0.70
H -2.17 -2.78 -0.86
C 0.49 2.61 -2.49
C -1.38 -2.60 2.42
C -1.64 -2.92 0.07
H 2.50 4.94 -2.63
H -2.35 -5.04 0.54
N -0.96 0.02 -0.30
C 0.80 1.65 0.16
C 2.98 4.44 -0.57
C -1.66 -1.83 1.12
C 2.34 4.32 -1.76
C 1.42 3.23 -1.63
O -1.82 -3.94 2.21
C 1.55 2.73 -0.32
H -0.31 -2.60 2.64
H -0.99 1.09 -2.66
H -1.19 -0.59 -1.07
H 0.40 -3.60 0.71
N 2.51 3.48 0.31
H 0.36 -1.13 0.90
H -0.70 -0.02 1.76
H -1.91 -2.21 3.28
H 0.95 1.29 1.17
SMILES: c1cc2ccc(NC[C@@H]3CO[C@@H]4C[C@H]34)cc2[nH]1

33
C14H16N2O
H 3.56 -0.01 -2.58
H 0.50 2.08 -3.41
C 0.75 -1.02 -0.89
H -0.04 -1.74 -1.10
C -0.77 1.54 1.34
N 0.15 0.22 -0.44
H -0.45 2.42 0.80
C 1.53 0.36 -4.45
C -1.44 1.68 2.54
C -0.49 0.27 0.79
C 0.76 -0.18 -3.26
H 0.97 0.51 -5.36
N -2.07 -1.67 3.52
C -1.57 -0.72 2.67
H -1.64 2.67 2.93
H 0.70 1.04 -0.66
C -0.88 -0.88 1.46
C -1.86 0.54 3.23
H -2.02 -2.66 3.37
C 1.18 1.25 -3.30
H 2.55 0.06 -4.59
H 1.39 -1.46 -0.11
H 2.00 -1.77 -2.44
O 2.16 1.49 -2.31
C -2.68 -1.06 4.59
C 2.70 0.22 -1.95
H -0.28 -0.47 -3.37
C 1.58 -0.81 -2.15
H -2.94 1.03 5.14
C -2.57 0.30 4.46
H -0.67 -1.87 1.07
H -3.13 -1.64 5.37
H 3.04 0.29 -0.92
SMILES: c1cc2ccc(NC[C@@H]3CO[C@H]4C[C@@H]34)cc2[nH]1